Calculated dissociation curves (gas phase, molecules kept rigid in the shapes that they have in contact, zero with the same shapes far apart, from a machine-learned potential, ±0.4 kJ/mol):

formate (O=C[O-]) and methanol (CO), O···H

distance (Å): interaction energy (kJ/mol)
1.23: -33.5
1.43: -73.1
1.63: -81.4
1.83: -77.1
2.03: -68.5
2.33: -54.8
2.63: -43.3
3.13: -29.8
3.63: -21.5
4.63: -12.7
5.63: -8.5
7.63: -4.6

O=CC1=C[C@@H]1Cl and aniline (Nc1ccccc1), C···N

2.41: -19.1
2.61: -29.6
2.81: -32.0
3.01: -30.6
3.21: -27.6
3.51: -22.2
3.81: -17.3
4.31: -10.9
4.81: -6.7
5.81: -2.6
6.81: -1.2
8.81: -0.2